**Computed geometry and vibrations (gas phase, Å, at the energy minimum)**

**NC[C@@H](CS)C(N)=O, C4H10N2OS**

Vibrational wavenumbers, cm⁻¹: 57, 102, 146, 185, 252, 274, 296, 330, 355, 390, 488, 519, 590, 673, 719, 751, 782, 815, 887, 978, 993, 1063, 1090, 1115, 1148, 1170, 1221, 1284, 1314, 1333, 1345, 1407, 1437, 1462, 1518, 1629, 1658, 1749, 2715, 3010, 3036, 3066, 3078, 3126, 3499, 3505, 3589, 3685
Zero-point energy: 393.8 kJ/mol
Entropy at 298.15 K (vibrations below 60 cm^-1 counted as 60): 396.8 J/(mol K)
Rotational constants (GHz): 2.472, 1.121, 0.854

18
NC[C@@H](CS)C(N)=O C4H10N2OS
N -1.2213 -0.9497 -1.6148
C -0.4910 -1.1958 -0.3669
C -0.1869 0.1208 0.3625
C 0.1682 -0.1344 1.8200
S 0.1063 1.3373 2.8726
C 0.9342 0.8917 -0.3341
N 0.6972 1.1874 -1.6341
O 1.9561 1.2216 0.2453
H -1.2755 -1.7970 -2.1635
H -2.1736 -0.6766 -1.4075
H -1.0400 -1.8479 0.3187
H 0.4426 -1.7024 -0.6158
H -1.0879 0.7403 0.3275
H 1.1545 -0.5863 1.8989
H -0.5583 -0.8192 2.2569
H 1.1496 1.9449 2.2982
H 1.4572 1.5903 -2.1527
H -0.0315 0.6752 -2.1112

**CC[C@@H]1C[C@@H](c2ccccc2)C(=O)O1, C12H14O2**

Vibrational wavenumbers, cm⁻¹: 17, 43, 101, 117, 119, 163, 193, 237, 270, 308, 398, 407, 448, 497, 502, 566, 625, 629, 684, 710, 719, 772, 793, 820, 857, 868, 926, 935, 969, 988, 995, 1002, 1007, 1019, 1052, 1058, 1089, 1106, 1137, 1162, 1174, 1204, 1207, 1211, 1228, 1256, 1303, 1307, 1317, 1339, 1359, 1371, 1387, 1420, 1430, 1482, 1486, 1494, 1508, 1517, 1535, 1632, 1653, 1845, 3029, 3036, 3044, 3055, 3080, 3101, 3118, 3126, 3135, 3168, 3176, 3188, 3198, 3209
Zero-point energy: 619.9 kJ/mol
Entropy at 298.15 K (vibrations below 60 cm^-1 counted as 60): 461.9 J/(mol K)
Rotational constants (GHz): 1.264, 0.419, 0.395

28
CC[C@@H]1C[C@@H](c2ccccc2)C(=O)O1 C12H14O2
C 0.5868 -3.8868 0.3728
C -0.5238 -2.9121 0.7342
C -0.2779 -1.5182 0.2109
C -1.3679 -0.5013 0.5253
C -1.2347 0.4841 -0.6382
C -0.2231 1.5763 -0.3595
C 1.0703 1.5505 -0.8755
C 1.9792 2.5556 -0.5544
C 1.6036 3.5989 0.2812
C 0.3113 3.6351 0.7969
C -0.5923 2.6302 0.4792
C -0.7724 -0.4308 -1.7622
O -0.8335 -0.2401 -2.9412
O -0.2352 -1.5582 -1.2357
H 0.6987 -3.9583 -0.7070
H 0.3723 -4.8808 0.7607
H 1.5397 -3.5619 0.7908
H -1.4811 -3.2605 0.3415
H -0.6280 -2.8415 1.8198
H 0.6962 -1.1527 0.5493
H -1.2340 -0.0376 1.4999
H -2.3413 -0.9939 0.4958
H -2.1834 0.9345 -0.9235
H 1.3749 0.7545 -1.5430
H 2.9781 2.5221 -0.9657
H 2.3078 4.3814 0.5251
H 0.0072 4.4472 1.4420
H -1.5975 2.6643 0.8807

**CC[C@@H]1C[C@H](c2ccccc2)C(=O)O1, C12H14O2**

Vibrational wavenumbers, cm⁻¹: 23, 45, 81, 116, 122, 170, 203, 248, 262, 283, 408, 417, 431, 461, 517, 580, 622, 628, 646, 704, 708, 768, 798, 815, 855, 869, 922, 941, 970, 986, 995, 1006, 1020, 1032, 1051, 1055, 1100, 1106, 1146, 1153, 1174, 1194, 1204, 1213, 1221, 1274, 1299, 1310, 1323, 1347, 1358, 1377, 1389, 1420, 1430, 1482, 1488, 1498, 1508, 1517, 1537, 1634, 1656, 1847, 3020, 3031, 3036, 3044, 3054, 3081, 3118, 3126, 3135, 3169, 3182, 3190, 3199, 3210
Zero-point energy: 619.4 kJ/mol
Entropy at 298.15 K (vibrations below 60 cm^-1 counted as 60): 463.8 J/(mol K)
Rotational constants (GHz): 1.741, 0.354, 0.334

28
CC[C@@H]1C[C@H](c2ccccc2)C(=O)O1 C12H14O2
C 1.9286 2.6332 -2.9999
C 1.3192 2.4064 -1.6246
C 0.3085 1.2858 -1.6049
C -0.3327 1.0103 -0.2536
C -0.6754 -0.4752 -0.3518
C -0.8253 -1.1938 0.9574
C -2.0911 -1.3391 1.5215
C -2.2513 -1.9454 2.7623
C -1.1414 -2.4203 3.4508
C 0.1251 -2.2839 2.8923
C 0.2833 -1.6727 1.6546
C 0.4411 -0.9910 -1.2530
O 0.8305 -2.1131 -1.3848
O 0.9726 0.0465 -1.9447
H 1.1590 2.8907 -3.7279
H 2.4346 1.7352 -3.3478
H 2.6520 3.4460 -2.9753
H 2.0978 2.1735 -0.8954
H 0.8140 3.3112 -1.2781
H -0.4576 1.4562 -2.3680
H 0.3996 1.1648 0.5414
H -1.1958 1.6429 -0.0598
H -1.5968 -0.5922 -0.9311
H -2.9581 -0.9756 0.9843
H -3.2398 -2.0511 3.1860
H -1.2623 -2.8979 4.4124
H 0.9914 -2.6604 3.4175
H 1.2704 -1.5909 1.2203

**CN(C)N(Br)C(=O)O, C3H7BrN2O2**

Vibrational wavenumbers, cm⁻¹: 84, 126, 169, 190, 201, 230, 242, 331, 381, 468, 513, 575, 675, 707, 762, 879, 960, 1044, 1108, 1117, 1165, 1224, 1264, 1303, 1398, 1440, 1466, 1486, 1500, 1504, 1520, 1862, 3018, 3025, 3113, 3115, 3148, 3162, 3647
Zero-point energy: 299.8 kJ/mol
Entropy at 298.15 K (vibrations below 60 cm^-1 counted as 60): 393.3 J/(mol K)
Rotational constants (GHz): 1.660, 1.339, 0.867

15
CN(C)N(Br)C(=O)O C3H7BrN2O2
C 0.6980 -0.8684 -0.9225
N -0.0736 -0.3463 0.2041
C -1.3036 -1.0894 0.4384
N -0.3303 1.0136 0.1333
Br -1.2081 1.6548 -1.4356
C 0.7319 1.8642 0.5423
O 0.8451 2.9999 0.1966
O 1.5382 1.2685 1.4281
H 1.6058 -0.2809 -1.0386
H 0.9647 -1.8997 -0.7051
H 0.1220 -0.8291 -1.8504
H -1.0469 -2.1316 0.6110
H -1.9759 -1.0229 -0.4222
H -1.7991 -0.6832 1.3146
H 1.2317 0.3504 1.5059